**Calculated bond lengths and angles of CC(=O)OCC(=O)O/N=C\Oc1ccccc1 (isolated molecules, atoms numbered as in the SMILES, hydrogens last)**

| bond | length (Å) |
| --- | --- |
| C1-C2 | 1.496 |
| C2=O3 | 1.201 |
| C2-O4 | 1.356 |
| O4-C5 | 1.413 |
| C5-C6 | 1.515 |
| C6=O7 | 1.195 |
| C6-O8 | 1.352 |
| O8-N9 | 1.430 |
| N9=C10 | 1.272 |
| C10-O11 | 1.339 |
| O11-C12 | 1.391 |
| C12:C13 | 1.386 |
| C13:C14 | 1.390 |
| C14:C15 | 1.392 |
| C15:C16 | 1.390 |
| C16:C17 | 1.391 |
| C17:C12 | 1.387 |

| angle | value (degrees) |
| --- | --- |
| C1-C2-O3 | 126.3 |
| C1-C2-O4 | 110.8 |
| O3-C2-O4 | 122.9 |
| C2-O4-C5 | 114.3 |
| O4-C5-C6 | 110.5 |
| C5-C6-O7 | 125.9 |
| C5-C6-O8 | 108.0 |
| O7-C6-O8 | 126.0 |
| C6-O8-N9 | 113.8 |
| O8-N9-C10 | 111.1 |
| N9-C10-O11 | 125.2 |
| C10-O11-C12 | 115.5 |
| O11-C12-C13 | 117.6 |
| O11-C12-C17 | 120.2 |